## Heats of reaction, calculated (isolated molecules, 298.15 K, machine-learned potential, ±3 kJ/mol)

| reaction | type | reaction enthalpy (kJ/mol) |
| --- | --- | --- |
| COC(=O)CCOc1nc(Cl)ns1 + methane (C) = CCCOc1nc(Cl)ns1 + methyl formate (COC=O) | exchange of groups with methane | 35 |
| COC(=O)CCOc1nc(Cl)ns1 + methane (C) = CCOc1nc(Cl)ns1 + methyl acetate (COC(C)=O) | exchange of groups with methane | 6 |
| COC(=O)CCOc1nc(Cl)ns1 + chlorine (ClCl) = COC(=O)C(Cl)COc1nc(Cl)ns1 + hydrogen chloride (Cl) | chlorination of a saturated carbon | -102 |
| COC(=O)CCOc1nc(Cl)ns1 + water (O) = methanol (CO) + O=C(O)CCOc1nc(Cl)ns1 | hydrolysis of the C(=O)-O bond | 22 |
| COC(=O)CCOc1nc(Cl)ns1 + chlorine (ClCl) = COC(=O)CC(Cl)Oc1nc(Cl)ns1 + hydrogen chloride (Cl) | chlorination of a saturated carbon | -121 |